Conformers (calculated, isolated molecules, atoms numbered as in the SMILES, hydrogens last, ±0.004 eV)

CNc1ccc2c(c1)[C@H](C)CC[C@H]2/C=N/O

{"conformer": "1", "shape": "C1-N2-C3-C4 -165°; C12-C13-C14-N15 -116°; C14-N15-O16-H34 -180°", "delta_e_ev": 0.000}
{"conformer": "2", "shape": "C1-N2-C3-C4 165°; C12-C13-C14-N15 -116°; C14-N15-O16-H34 180°", "delta_e_ev": 0.001}
{"conformer": "3", "shape": "C1-N2-C3-C4 165°; C12-C13-C14-N15 -120°; C14-N15-O16-H34 180°", "delta_e_ev": 0.007}
{"conformer": "4", "shape": "C1-N2-C3-C4 -20°; C12-C13-C14-N15 -118°; C14-N15-O16-H34 180°", "delta_e_ev": 0.008}

CNc1ccc2c(c1)[C@H](C)CC[C@@H]2/C=N/O

{"conformer": "1", "shape": "C1-N2-C3-C4 165°; C12-C13-C14-N15 117°; C14-N15-O16-H34 -180°", "delta_e_ev": 0.000}
{"conformer": "2", "shape": "C1-N2-C3-C4 -17°; C12-C13-C14-N15 117°; C14-N15-O16-H34 -180°", "delta_e_ev": 0.010}
{"conformer": "3", "shape": "C1-N2-C3-C4 -164°; C12-C13-C14-N15 119°; C14-N15-O16-H34 180°", "delta_e_ev": 0.033}
{"conformer": "4", "shape": "C1-N2-C3-C4 165°; C12-C13-C14-N15 9°; C14-N15-O16-H34 179°", "delta_e_ev": 0.066}

CNc1ccc2c(c1)[C@H](C)CC[C@@H]2/C=N\O

{"conformer": "1", "shape": "C1-N2-C3-C4 -165°; C12-C13-C14-N15 107°; C14-N15-O16-H34 179°", "delta_e_ev": 0.000}
{"conformer": "2", "shape": "C1-N2-C3-C4 -18°; C12-C13-C14-N15 105°; C14-N15-O16-H34 179°", "delta_e_ev": 0.008}
{"conformer": "3", "shape": "C1-N2-C3-C4 -165°; C12-C13-C14-N15 80°; C14-N15-O16-H34 178°", "delta_e_ev": 0.014}
{"conformer": "4", "shape": "C1-N2-C3-C4 -18°; C12-C13-C14-N15 81°; C14-N15-O16-H34 178°", "delta_e_ev": 0.023}

CS(=O)(=O)[C@](N)(C#N)Cc1ccc(Cl)cc1

{"conformer": "1", "shape": "C1-S2-C5-N6 161°; S2-C5-N6-H20 65°; S2-C5-C9-C10 60°; C5-C9-C10-C11 76°", "delta_e_ev": 0.000}
{"conformer": "2", "shape": "C1-S2-C5-N6 64°; S2-C5-N6-H20 -179°; S2-C5-C9-C10 -174°; C5-C9-C10-C11 -83°", "delta_e_ev": 0.033}
{"conformer": "3", "shape": "C1-S2-C5-N6 171°; S2-C5-N6-H20 -59°; S2-C5-C9-C10 177°; C5-C9-C10-C11 -89°", "delta_e_ev": 0.087}
{"conformer": "4", "shape": "C1-S2-C5-N6 68°; S2-C5-N6-H20 45°; S2-C5-C9-C10 173°; C5-C9-C10-C11 -91°", "delta_e_ev": 0.098}
{"conformer": "5", "shape": "C1-S2-C5-N6 159°; S2-C5-N6-H20 179°; S2-C5-C9-C10 64°; C5-C9-C10-C11 77°", "delta_e_ev": 0.107}

COC/C=C/[C@H]1C[C@H]1CF

{"conformer": "1", "shape": "C1-O2-C3-C4 -76°; O2-C3-C4-C5 115°; C4-C5-C6-C7 13°; C7-C8-C9-F10 149°", "delta_e_ev": 0.000}
{"conformer": "2", "shape": "C1-O2-C3-C4 179°; O2-C3-C4-C5 123°; C4-C5-C6-C7 24°; C7-C8-C9-F10 153°", "delta_e_ev": 0.014}
{"conformer": "3", "shape": "C1-O2-C3-C4 69°; O2-C3-C4-C5 -123°; C4-C5-C6-C7 20°; C7-C8-C9-F10 151°", "delta_e_ev": 0.015}
{"conformer": "4", "shape": "C1-O2-C3-C4 -177°; O2-C3-C4-C5 -126°; C4-C5-C6-C7 20°; C7-C8-C9-F10 151°", "delta_e_ev": 0.025}
{"conformer": "5", "shape": "C1-O2-C3-C4 -178°; O2-C3-C4-C5 1°; C4-C5-C6-C7 24°; C7-C8-C9-F10 154°", "delta_e_ev": 0.034}

COC/C=C/[C@H]1C[C@@H]1CF

{"conformer": "1", "shape": "C1-O2-C3-C4 -70°; O2-C3-C4-C5 121°; C4-C5-C6-C7 20°; C7-C8-C9-F10 -149°", "delta_e_ev": 0.000}
{"conformer": "2", "shape": "C1-O2-C3-C4 179°; O2-C3-C4-C5 0°; C4-C5-C6-C7 -98°; C7-C8-C9-F10 -152°", "delta_e_ev": 0.022}
{"conformer": "3", "shape": "C1-O2-C3-C4 -71°; O2-C3-C4-C5 117°; C4-C5-C6-C7 -22°; C7-C8-C9-F10 -149°", "delta_e_ev": 0.025}
{"conformer": "4", "shape": "C1-O2-C3-C4 71°; O2-C3-C4-C5 -121°; C4-C5-C6-C7 -39°; C7-C8-C9-F10 80°", "delta_e_ev": 0.038}
{"conformer": "5", "shape": "C1-O2-C3-C4 -71°; O2-C3-C4-C5 120°; C4-C5-C6-C7 -34°; C7-C8-C9-F10 -34°", "delta_e_ev": 0.057}